**Bond lengths and angles, calculated (isolated molecules, atoms numbered as in the SMILES, hydrogens last)**

C[S@@](=O)[C@H]1CC[C@@H](C(C)(C)C)C1:

bond    length (Å)
C1-S2   1.796
S2=O3   1.486
S2-C4   1.817
C4-C5   1.543
C5-C6   1.526
C6-C7   1.530
C7-C8   1.539
C8-C9   1.529
C8-C10  1.529
C8-C11  1.529
C7-C12  1.538
C12-C4  1.539

angle      value (degrees)
C1-S2-O3   106.2
C1-S2-C4   97.6
O3-S2-C4   107.1
S2-C4-C5   108.4
S2-C4-C12  112.2
C5-C4-C12  106.2
C4-C5-C6   104.3
C5-C6-C7   103.0
C6-C7-C8   116.7
C6-C7-C12  102.5
C8-C7-C12  115.5
C7-C8-C9   112.4
C7-C8-C10  108.9
C7-C8-C11  109.1

C[S@@](=O)[C@H]1CC[C@H](C(C)(C)C)C1:

bond    length (Å)
C1-S2   1.796
S2=O3   1.486
S2-C4   1.815
C4-C5   1.540
C5-C6   1.526
C6-C7   1.530
C7-C8   1.538
C8-C9   1.528
C8-C10  1.529
C8-C11  1.529
C7-C12  1.537
C12-C4  1.542

angle      value (degrees)
C1-S2-O3   106.5
C1-S2-C4   97.6
O3-S2-C4   106.6
S2-C4-C5   108.7
S2-C4-C12  112.5
C5-C4-C12  106.2
C4-C5-C6   104.1
C5-C6-C7   102.5
C6-C7-C8   117.1
C6-C7-C12  103.1
C8-C7-C12  115.9
C7-C8-C9   112.7
C7-C8-C10  108.8
C7-C8-C11  108.9